# Computed acidities of CC(=O)Oc1ccc2c([N+](=O)[O-])c[nH]c2c1 (gas phase, 298.15 K, machine-learned potential, ±0.6 kcal/mol)

{"ion_formed": "CC(=O)Oc1ccc2c([N+](=O)[O-])c[n-]c2c1", "atom": "N", "deprotonation_enthalpy_kcal_per_mol": 323.9}
{"ion_formed": "[CH2-]C(=O)Oc1ccc2c([N+](=O)[O-])c[nH]c2c1", "atom": "C", "deprotonation_enthalpy_kcal_per_mol": 354.8}